Computed bonds broken and formed (gas phase, 298.15 K, bond dissociation enthalpies in kJ/mol, machine-learned potential, ±1.9 kJ/mol):

CC(=O)CC=NN + chloromethane (CCl) -> CC=NN + CC(=O)CCl: ΔH 6.4 kJ/mol
  broken: C-C in CC(=O)CC=NN 368.1, C-Cl in chloromethane (CCl) 349.7
  formed: C-C in CC=NN 392.5, C-Cl in CC(=O)CCl 318.9

CC(C)(C)C=NN + hydrogen ([H][H]) -> CC(C)(C)C=N + ammonia (N): ΔH -132.0 kJ/mol
  broken: N-N in CC(C)(C)C=NN 255.2, H-H in hydrogen ([H][H]) 435.4
  formed: N-H in CC(C)(C)C=N 374.0, N-H in ammonia (N) 448.6

COC(=O)C=NN + ammonia (N) -> NN=CC(N)=O + methanol (CO): ΔH 14.7 kJ/mol
  broken: C-O in COC(=O)C=NN 422.4, N-H in ammonia (N) 448.6
  formed: C-N in NN=CC(N)=O 418.2, O-H in methanol (CO) 438.1

COCC=NN + hydrogen bromide (Br) -> NBr + COCC=N: ΔH 27.9 kJ/mol
  broken: N-N in COCC=NN 260.5, Br-H in hydrogen bromide (Br) 364.7
  formed: N-Br in NBr 217.8, N-H in COCC=N 379.5